## Conformers, calculated (isolated molecules, atoms numbered as in the SMILES, hydrogens last, machine-learned potential, ±0.4 kJ/mol)

### OC/C=C/F

{"conformer": "1", "shape": "H6-O1-C2-C3 55°; O1-C2-C3-C4 -118°", "delta_e_kj_per_mol": 0.0}
{"conformer": "2", "shape": "H6-O1-C2-C3 -69°; O1-C2-C3-C4 -8°", "delta_e_kj_per_mol": 4.1}
{"conformer": "3", "shape": "H6-O1-C2-C3 179°; O1-C2-C3-C4 0°", "delta_e_kj_per_mol": 4.2}
{"conformer": "4", "shape": "H6-O1-C2-C3 170°; O1-C2-C3-C4 118°", "delta_e_kj_per_mol": 4.7}

### OC/C=C\F

{"conformer": "1", "shape": "H6-O1-C2-C3 60°; O1-C2-C3-C4 -121°", "delta_e_kj_per_mol": 0.0}
{"conformer": "2", "shape": "H6-O1-C2-C3 -177°; O1-C2-C3-C4 -131°", "delta_e_kj_per_mol": 3.9}
{"conformer": "3", "shape": "H6-O1-C2-C3 -67°; O1-C2-C3-C4 -121°", "delta_e_kj_per_mol": 5.7}
{"conformer": "4", "shape": "H6-O1-C2-C3 -179°; O1-C2-C3-C4 0°", "delta_e_kj_per_mol": 18.3}